**Calculated electron affinities of radicals (gas phase, 298.15 K, from a machine-learned potential, ±0.5 kcal/mol)**

radical	anion	electron affinity (kcal/mol)
CC(=O)NC#C[CH]C(N)=O	CC(=O)NC#C[CH-]C(N)=O	52.0
[CH2]C(=O)NC#CCC(N)=O	[CH2-]C(=O)NC#CCC(N)=O	57.3
CC(=O)[N]C#CCC(N)=O	CC(=O)[N-]C#CCC(N)=O	75.3
CC(=O)NC#CCC([NH])=O	CC(=O)NC#CCC([NH-])=O	75.9